## Geometry and vibrations, calculated (isolated molecules, Å, at the energy minimum)

### N#CCC(=O)C(=O)C[C@@H]1CO1, C7H7NO3

Vibrational wavenumbers, cm⁻¹: 50, 71, 82, 107, 128, 144, 221, 303, 339, 347, 380, 474, 505, 534, 578, 701, 756, 789, 864, 899, 946, 964, 973, 1060, 1079, 1114, 1168, 1174, 1210, 1230, 1290, 1306, 1311, 1341, 1440, 1446, 1473, 1541, 1770, 1782, 2306, 3067, 3070, 3125, 3134, 3141, 3156, 3223
Zero-point energy: 83.1 kcal/mol
Entropy at 298.15 K (vibrations below 60 cm^-1 counted as 60): 432.9 J/(mol K)
Rotational constants (GHz): 1.410, 1.140, 0.900

18
N#CCC(=O)C(=O)C[C@@H]1CO1 C7H7NO3
H 2.363 -1.581 -1.198
C -1.687 -0.614 0.186
H 2.896 -1.043 0.405
C -1.513 0.719 0.879
O -0.352 -0.868 -1.804
C -0.891 1.856 0.205
H -1.128 2.858 0.535
H -2.541 -0.597 -0.487
O 0.695 -1.985 1.199
C 0.795 -1.302 0.213
O -0.152 1.076 1.160
C -0.441 -0.913 -0.599
C 2.179 0.465 -0.872
H -0.548 1.759 -0.817
N 2.197 1.551 -1.264
H -1.821 -1.395 0.934
H -2.196 0.919 1.695
C 2.145 -0.905 -0.369

### CO[C@@H]1COC(=O)[C@@H]1c1cccs1, C9H10O3S

Vibrational wavenumbers, cm⁻¹: 44, 65, 81, 135, 141, 168, 192, 256, 263, 322, 328, 449, 491, 527, 565, 625, 627, 710, 716, 761, 784, 830, 848, 858, 873, 898, 921, 985, 997, 1064, 1084, 1096, 1114, 1149, 1152, 1179, 1188, 1224, 1243, 1253, 1276, 1309, 1365, 1390, 1396, 1409, 1482, 1484, 1500, 1512, 1516, 1584, 1854, 3012, 3024, 3045, 3068, 3091, 3149, 3154, 3219, 3234, 3256
Zero-point energy: 112.3 kcal/mol
Entropy at 298.15 K (vibrations below 60 cm^-1 counted as 60): 453.0 J/(mol K)
Rotational constants (GHz): 1.183, 0.571, 0.481

23
CO[C@@H]1COC(=O)[C@@H]1c1cccs1 C9H10O3S
C 1.372 -1.426 -1.082
H -1.994 0.158 -1.120
H -1.559 1.684 -3.226
C 0.142 -1.592 2.327
H 2.402 -1.587 -0.750
C -0.330 1.134 -0.169
O 0.467 -1.665 -0.017
H 1.754 -0.629 1.217
C -1.505 -0.134 1.680
H 0.218 -2.668 2.210
O -2.602 0.320 1.562
H 0.203 1.073 1.893
C 0.691 -0.859 1.112
C -1.208 0.894 -1.187
C -0.971 1.717 -2.322
C 0.080 2.570 -2.141
S 0.779 2.381 -0.590
H 0.467 3.308 -2.823
H 0.630 -1.273 3.248
H 1.277 -0.416 -1.481
C -0.190 0.404 1.120
O -1.250 -1.252 2.399
H 1.130 -2.144 -1.860

### CO[C@@H]1COC(=O)[C@H]1c1cccs1, C9H10O3S

Vibrational wavenumbers, cm⁻¹: 16, 44, 101, 110, 135, 166, 193, 237, 270, 292, 384, 432, 492, 525, 568, 611, 657, 688, 711, 761, 781, 846, 849, 869, 880, 905, 921, 979, 1035, 1066, 1086, 1098, 1113, 1144, 1155, 1187, 1202, 1221, 1233, 1271, 1281, 1292, 1345, 1384, 1389, 1414, 1483, 1484, 1504, 1510, 1515, 1578, 1849, 3005, 3038, 3064, 3077, 3096, 3152, 3156, 3214, 3228, 3256
Zero-point energy: 112.3 kcal/mol
Entropy at 298.15 K (vibrations below 60 cm^-1 counted as 60): 454.7 J/(mol K)
Rotational constants (GHz): 1.073, 0.579, 0.438

23
CO[C@@H]1COC(=O)[C@H]1c1cccs1 C9H10O3S
H 1.900 -2.030 -3.529
H 0.763 1.991 2.311
S 0.797 -1.743 -1.373
H -1.281 -1.951 1.983
O -0.496 -0.097 2.526
O -2.291 1.850 -0.529
O -0.511 2.325 0.739
H 1.059 -0.515 1.233
C 0.111 0.536 -2.296
H -1.217 -1.562 3.711
C -0.018 -0.237 -1.176
H -0.344 1.511 -2.393
C 0.194 0.148 1.323
C -0.738 0.070 0.106
H -1.554 -0.632 0.269
C -0.687 -1.476 2.768
C 1.311 -1.334 -2.956
H 1.087 0.354 -4.276
C 0.876 -0.094 -3.318
C 0.598 1.613 1.307
H 0.274 -1.991 2.842
C -1.310 1.483 0.045
H 1.476 1.779 0.685

### NC(=O)N1CCCCC1, C6H12N2O

Vibrational wavenumbers, cm⁻¹: 60, 91, 174, 273, 346, 398, 410, 434, 452, 513, 555, 593, 617, 753, 789, 819, 846, 863, 912, 967, 987, 1043, 1068, 1085, 1121, 1164, 1192, 1203, 1277, 1290, 1318, 1332, 1361, 1385, 1388, 1393, 1412, 1470, 1484, 1487, 1492, 1501, 1514, 1633, 1750, 3017, 3030, 3033, 3036, 3041, 3081, 3086, 3093, 3136, 3151, 3579, 3691
Zero-point energy: 117.5 kcal/mol
Entropy at 298.15 K (vibrations below 60 cm^-1 counted as 60): 376.8 J/(mol K)
Rotational constants (GHz): 2.761, 1.380, 1.090

21
NC(=O)N1CCCCC1 C6H12N2O
N 0.018 -0.100 -0.988
N -1.877 1.024 -1.781
C 0.593 -1.324 -0.442
H 0.153 -2.165 -0.968
H 0.770 1.985 1.583
H 0.130 1.992 -0.823
H 0.820 -2.315 1.455
H 1.666 -1.300 -0.648
H 1.979 -0.153 1.675
C 0.350 -1.414 1.058
H 1.633 1.121 -0.572
C 0.559 1.104 -0.369
H -2.721 0.860 -2.305
H 0.656 -0.206 2.828
H -1.288 1.731 -2.184
C 0.888 -0.172 1.763
H -0.726 -1.504 1.226
O -1.886 -1.233 -1.526
H -0.758 1.151 1.316
C 0.318 1.098 1.137
C -1.277 -0.181 -1.437

### CO[C@@H]1C[C@@H](NC(C)=O)OC1=O, C7H11NO4

Vibrational wavenumbers, cm⁻¹: 32, 44, 74, 86, 122, 141, 190, 195, 260, 304, 328, 396, 432, 471, 495, 545, 628, 646, 680, 726, 760, 829, 882, 940, 978, 1008, 1049, 1061, 1062, 1099, 1149, 1164, 1188, 1191, 1225, 1260, 1280, 1311, 1328, 1354, 1390, 1407, 1422, 1479, 1480, 1488, 1496, 1496, 1526, 1556, 1762, 1853, 3016, 3059, 3078, 3090, 3103, 3117, 3140, 3150, 3158, 3163, 3648
Zero-point energy: 117.2 kcal/mol
Entropy at 298.15 K (vibrations below 60 cm^-1 counted as 60): 460.8 J/(mol K)
Rotational constants (GHz): 1.896, 0.580, 0.572

23
CO[C@@H]1C[C@@H](NC(C)=O)OC1=O C7H11NO4
H -0.318 1.847 -3.339
H 1.115 -2.224 0.568
C 1.254 -0.304 -0.462
C -1.034 -0.719 -1.047
N 0.451 -0.807 1.860
H -0.137 1.660 3.843
O 0.540 0.071 -2.710
H 1.766 0.491 0.068
H 0.515 -1.492 2.591
O -0.708 -1.577 -0.042
O -0.495 1.163 1.289
C -0.418 0.635 3.620
H -1.485 0.531 3.809
O -2.094 -0.766 -1.595
H 0.127 -0.045 4.271
H 0.147 0.675 -4.593
H -0.148 1.226 -1.136
C -0.294 0.788 -3.608
C -0.170 0.376 2.157
C 0.146 0.201 -1.365
C 0.579 -1.281 0.510
H 1.970 -0.844 -1.078
H -1.309 0.394 -3.608